Reaction enthalpies from bond strengths, calculated (isolated molecules, 298.15 K, bond dissociation enthalpies in kJ/mol, ±2 kJ/mol):

CC(=O)NCC(C)(C)S(C)(=O)=O + ammonia (N) → CC(C)(CN)S(C)(=O)=O + acetamide (CC(N)=O): ΔH 33 kJ/mol
  broken: C-N in CC(=O)NCC(C)(C)S(C)(=O)=O 407, N-H in ammonia (N) 449
  formed: C-N in CC(C)(CN)S(C)(=O)=O 356, N-H in acetamide (CC(N)=O) 467

CC(=O)NCC(C)(C)c1ccccc1 + chlorine (ClCl) → CC(=O)NC(Cl)C(C)(C)c1ccccc1 + hydrogen chloride (Cl): ΔH -125 kJ/mol
  broken: C-H in CC(=O)NCC(C)(C)c1ccccc1 392, Cl-Cl in chlorine (ClCl) 242
  formed: C-Cl in CC(=O)NC(Cl)C(C)(C)c1ccccc1 328, H-Cl in hydrogen chloride (Cl) 431

CC(=O)OC(C)(C)CBr + hydrogen chloride (Cl) → chloromethane (CCl) + CC(=O)OC(C)CBr: ΔH 41 kJ/mol
  broken: C-C in CC(=O)OC(C)(C)CBr 357, Cl-H in hydrogen chloride (Cl) 431
  formed: C-Cl in chloromethane (CCl) 350, C-H in CC(=O)OC(C)CBr 397